Electron affinities of radicals (calculated, isolated molecules, 298.15 K, ±0.5 kcal/mol):

radical: anion, electron affinity (kcal/mol)
[NH]C(=O)C1C2CCCC21: [NH-]C(=O)C1C2CCCC21, 64.7
NC(=O)[C]1C2CCCC12: NC(=O)[C-]1C2CCCC12, 37.4